## Effects of one substituent (calculated, isolated molecules, 298.15 K, ±2 kJ/mol)

### Bond dissociation enthalpy

substituent	molecule	product	bond dissociation enthalpy (kJ/mol)
carboxy	O=C(O)C(Br)CO	O=C(O)[CH]Br + [CH2]O	344.9
mercapto	OCC(S)Br	[CH2]O + S[CH]Br	347.4
silyl	OCC([SiH3])Br	[CH2]O + [SiH3][CH]Br	348.2
fluoromethyl	OCC(Br)CF	[CH2]O + FC[CH]Br	368.9
fluoro	OCC(F)Br	[CH2]O + F[CH]Br	376.5

substituent	molecule	product	bond dissociation enthalpy (kJ/mol)
hydroxymethyl	O=CCC(CCO)B(O)O	O=[C]CC(CCO)B(O)O + [H]	370.2
4-(trifluoromethyl)phenyl	O=CCC(Cc1ccc(C(F)(F)F)cc1)B(O)O	O=[C]CC(Cc1ccc(C(F)(F)F)cc1)B(O)O + [H]	376.3
vinyl	C=CCC(CC=O)B(O)O	C=CCC(C[C]=O)B(O)O + [H]	378.1
H	CC(CC=O)B(O)O	CC(C[C]=O)B(O)O + [H]	379.0
acetoxy	CC(=O)OCC(CC=O)B(O)O	CC(=O)OCC(C[C]=O)B(O)O + [H]	380.2

### Proton affinity

substituent	molecule	product	proton affinity (kJ/mol)
fluoro	O=C(O)C(NF)C(F)F	O=C(O)C([NH2+]F)C(F)F	803.6
bromo	O=C(O)C(NBr)C(F)F	O=C(O)C([NH2+]Br)C(F)F	844.8
dimethylamino	CN(C)NC(C(=O)O)C(F)F	CN(C)[NH2+]C(C(=O)O)C(F)F	901.6
isopropyl	CC(C)NC(C(=O)O)C(F)F	CC(C)[NH2+]C(C(=O)O)C(F)F	920.3
trimethylsilyl	C[Si](C)(C)NC(C(=O)O)C(F)F	C[Si](C)(C)[NH2+]C(C(=O)O)C(F)F	923.3